**Bond dissociation enthalpy by substituent, computed (gas phase, 298.15 K, ±2 kJ/mol)**

substituent: molecule; product; bond dissociation enthalpy (kJ/mol)
carboxy: N=C(CC(=O)O)c1ccco1; N=[C]c1ccco1 + [CH2]C(=O)O; 366.3
2-thienyl: N=C(Cc1cccs1)c1ccco1; N=[C]c1ccco1 + [CH2]c1cccs1; 317.2
acetoxy: CC(=O)OCC(=N)c1ccco1; [CH2]OC(C)=O + N=[C]c1ccco1; 369.5
H: CC(=N)c1ccco1; [CH3] + N=[C]c1ccco1; 383.1
4-methoxyphenyl: COc1ccc(CC(=N)c2ccco2)cc1; [CH2]c1ccc(OC)cc1 + N=[C]c1ccco1; 328.8
trifluoromethoxy: N=C(COC(F)(F)F)c1ccco1; N=[C]c1ccco1 + [CH2]OC(F)(F)F; 373.8
4-(trifluoromethyl)phenyl: N=C(Cc1ccc(C(F)(F)F)cc1)c1ccco1; N=[C]c1ccco1 + [CH2]c1ccc(C(F)(F)F)cc1; 330.2

cyanomethyl: CC(=O)C(N)(O)CCC#N; CC(=O)C(N)(O)[CH]CC#N + [H]; 418.3
4-methoxyphenyl: COc1ccc(CC(N)(O)C(C)=O)cc1; COc1ccc([CH]C(N)(O)C(C)=O)cc1 + [H]; 375.2
4-cyanophenyl: CC(=O)C(N)(O)Cc1ccc(C#N)cc1; CC(=O)C(N)(O)[CH]c1ccc(C#N)cc1 + [H]; 376.0
H: CC(=O)C(C)(N)O; [CH2]C(N)(O)C(C)=O + [H]; 428.5
4-pyridyl: CC(=O)C(N)(O)Cc1ccncc1; CC(=O)C(N)(O)[CH]c1ccncc1 + [H]; 379.8
4-fluorophenyl: CC(=O)C(N)(O)Cc1ccc(F)cc1; CC(=O)C(N)(O)[CH]c1ccc(F)cc1 + [H]; 376.7

methylthio: CSc1cccc2ccc(-c3ccccc3)cc12; CSc1c[c]cc2ccc(-c3ccccc3)cc12 + [H]; 471.7
hydroxymethyl: OCc1cccc2ccc(-c3ccccc3)cc12; OCc1c[c]cc2ccc(-c3ccccc3)cc12 + [H]; 472.2
bromo: Brc1cccc2ccc(-c3ccccc3)cc12; Brc1c[c]cc2ccc(-c3ccccc3)cc12 + [H]; 472.8
formyl: O=Cc1cccc2ccc(-c3ccccc3)cc12; O=Cc1c[c]cc2ccc(-c3ccccc3)cc12 + [H]; 474.1
chloro: Clc1cccc2ccc(-c3ccccc3)cc12; Clc1c[c]cc2ccc(-c3ccccc3)cc12 + [H]; 473.2
fluoro: Fc1cccc2ccc(-c3ccccc3)cc12; Fc1c[c]cc2ccc(-c3ccccc3)cc12 + [H]; 473.4
ethynyl: C#Cc1cccc2ccc(-c3ccccc3)cc12; C#Cc1c[c]cc2ccc(-c3ccccc3)cc12 + [H]; 473.1
vinyl: C=Cc1cccc2ccc(-c3ccccc3)cc12; C=Cc1c[c]cc2ccc(-c3ccccc3)cc12 + [H]; 471.6
amino: Nc1cccc2ccc(-c3ccccc3)cc12; Nc1c[c]cc2ccc(-c3ccccc3)cc12 + [H]; 471.0
aminomethyl: NCc1cccc2ccc(-c3ccccc3)cc12; NCc1c[c]cc2ccc(-c3ccccc3)cc12 + [H]; 471.6
methoxy: COc1cccc2ccc(-c3ccccc3)cc12; COc1c[c]cc2ccc(-c3ccccc3)cc12 + [H]; 470.7
methyl: Cc1cccc2ccc(-c3ccccc3)cc12; Cc1c[c]cc2ccc(-c3ccccc3)cc12 + [H]; 471.3
H: c1ccc(-c2ccc3ccccc3c2)cc1; [c]1ccc2cc(-c3ccccc3)ccc2c1 + [H]; 472.0
hydroxy: Oc1cccc2ccc(-c3ccccc3)cc12; Oc1c[c]cc2ccc(-c3ccccc3)cc12 + [H]; 471.9
mercapto: Sc1cccc2ccc(-c3ccccc3)cc12; Sc1c[c]cc2ccc(-c3ccccc3)cc12 + [H]; 472.4
cyano: N#Cc1cccc2ccc(-c3ccccc3)cc12; N#Cc1c[c]cc2ccc(-c3ccccc3)cc12 + [H]; 475.3
ethyl: CCc1cccc2ccc(-c3ccccc3)cc12; CCc1c[c]cc2ccc(-c3ccccc3)cc12 + [H]; 471.2